Geometry of CS[C@@H](C=O)CF, C4H7FOS, calculated (gas phase, Å, at the energy minimum)

14
C4H7FOS
H -1.272 0.221 2.081
F -0.182 1.906 2.169
O -0.489 1.579 -1.533
H 0.438 0.025 2.535
S -0.093 -1.421 0.060
H 1.137 0.651 0.230
C 0.716 -1.466 -1.549
H 0.582 -2.476 -1.929
H -1.896 1.027 -0.196
C -0.252 0.553 1.881
C 0.111 0.346 0.429
H 1.777 -1.253 -1.449
H 0.255 -0.756 -2.232
C -0.834 1.064 -0.498

Rotational constants (GHz): 3.000, 1.550, 1.110